**Bonds broken and formed (calculated, isolated molecules, 298.15 K, bond dissociation enthalpies in kcal/mol, ±0.5 kcal/mol)**

CSc1coc(N)n1 + chlorine, ClCl -> hydrogen chloride, Cl + Nc1nc(SCCl)co1
Broken: H-C in CSc1coc(N)n1 95.3, Cl-Cl in chlorine, ClCl 57.8
Formed: H-Cl in hydrogen chloride, Cl 103.0, C-Cl in Nc1nc(SCCl)co1 77.3
ΔH = 153.1 - 180.3 = -27.2 kcal/mol

CC(C)(S)CC1CC1 + ammonia, N -> methylamine, CN + CC(S)CC1CC1
Broken: C-C in CC(C)(S)CC1CC1 82.9, N-H in ammonia, N 107.2
Formed: C-N in methylamine, CN 84.2, C-H in CC(S)CC1CC1 92.8
ΔH = 190.1 - 177.0 = 13.1 kcal/mol

CC(=O)Nc1ccc(CN)nn1 + hydrogen chloride, Cl -> acetyl chloride, CC(=O)Cl + NCc1ccc(N)nn1
Broken: C-N in CC(=O)Nc1ccc(CN)nn1 87.9, Cl-H in hydrogen chloride, Cl 103.0
Formed: C-Cl in acetyl chloride, CC(=O)Cl 84.2, N-H in NCc1ccc(N)nn1 95.3
ΔH = 190.9 - 179.5 = 11.4 kcal/mol